Bond dissociation enthalpy by substituent (computed, gas phase, 298.15 K, from a machine-learned potential, ±0.6 kcal/mol):

substituent: molecule, product, bond dissociation enthalpy (kcal/mol)
dimethylamino: CN(C)c1ccc(S(C)(=O)=O)[nH]1, CN(C)C1=CC=C(S(C)(=O)=O)[N]1 + [H], 78.5
formyl: CS(=O)(=O)c1ccc(C=O)[nH]1, CS(=O)(=O)C1=CC=C(C=O)[N]1 + [H], 100.2
carbamoyl: CS(=O)(=O)c1ccc(C(N)=O)[nH]1, CS(=O)(=O)C1=CC=C(C(N)=O)[N]1 + [H], 97.5
chloro: CS(=O)(=O)c1ccc(Cl)[nH]1, CS(=O)(=O)C1=CC=C(Cl)[N]1 + [H], 92.6
phenyl: CS(=O)(=O)c1ccc(-c2ccccc2)[nH]1, CS(=O)(=O)C1=CC=C(c2ccccc2)[N]1 + [H], 90.7
ethyl: CCc1ccc(S(C)(=O)=O)[nH]1, CCC1=CC=C(S(C)(=O)=O)[N]1 + [H], 95.0
methylthio: CSc1ccc(S(C)(=O)=O)[nH]1, CSC1=CC=C(S(C)(=O)=O)[N]1 + [H], 88.9
fluoro: CS(=O)(=O)c1ccc(F)[nH]1, CS(=O)(=O)C1=CC=C(F)[N]1 + [H], 89.7
nitro: CS(=O)(=O)c1ccc([N+](=O)[O-])[nH]1, CS(=O)(=O)C1=CC=C([N+](=O)[O-])[N]1 + [H], 100.9
ethynyl: C#Cc1ccc(S(C)(=O)=O)[nH]1, C#CC1=CC=C(S(C)(=O)=O)[N]1 + [H], 94.9
acetoxy: CC(=O)Oc1ccc(S(C)(=O)=O)[nH]1, CC(=O)OC1=CC=C(S(C)(=O)=O)[N]1 + [H], 91.4
methoxy: COc1ccc(S(C)(=O)=O)[nH]1, COC1=CC=C(S(C)(=O)=O)[N]1 + [H], 84.5
isopropyl: CC(C)c1ccc(S(C)(=O)=O)[nH]1, CC(C)C1=CC=C(S(C)(=O)=O)[N]1 + [H], 95.0
aminomethyl: CS(=O)(=O)c1ccc(CN)[nH]1, CS(=O)(=O)C1=CC=C(CN)[N]1 + [H], 96.6
mercapto: CS(=O)(=O)c1ccc(S)[nH]1, CS(=O)(=O)C1=CC=C(S)[N]1 + [H], 89.6
trifluoromethyl: CS(=O)(=O)c1ccc(C(F)(F)F)[nH]1, CS(=O)(=O)C1=CC=C(C(F)(F)F)[N]1 + [H], 99.5
tert-butyl: CC(C)(C)c1ccc(S(C)(=O)=O)[nH]1, CC(C)(C)C1=CC=C(S(C)(=O)=O)[N]1 + [H], 95.2
methyl: Cc1ccc(S(C)(=O)=O)[nH]1, CC1=CC=C(S(C)(=O)=O)[N]1 + [H], 94.8
cyano: CS(=O)(=O)c1ccc(C#N)[nH]1, CS(=O)(=O)C1=CC=C(C#N)[N]1 + [H], 98.1
bromo: CS(=O)(=O)c1ccc(Br)[nH]1, CS(=O)(=O)C1=CC=C(Br)[N]1 + [H], 93.3

vinyl: C=Cc1cc2ccc(SC)cc2o1, C=Cc1cc2ccc(SC)[c]c2o1 + [H], 114.6
methoxycarbonyl: COC(=O)c1cc2ccc(SC)cc2o1, COC(=O)c1cc2ccc(SC)[c]c2o1 + [H], 114.9
phenyl: CSc1ccc2cc(-c3ccccc3)oc2c1, CSc1[c]c2oc(-c3ccccc3)cc2cc1 + [H], 114.6
chloro: CSc1ccc2cc(Cl)oc2c1, CSc1[c]c2oc(Cl)cc2cc1 + [H], 114.9
tert-butyl: CSc1ccc2cc(C(C)(C)C)oc2c1, CSc1[c]c2oc(C(C)(C)C)cc2cc1 + [H], 114.5
carboxy: CSc1ccc2cc(C(=O)O)oc2c1, CSc1[c]c2oc(C(=O)O)cc2cc1 + [H], 115.0
hydroxymethyl: CSc1ccc2cc(CO)oc2c1, CSc1[c]c2oc(CO)cc2cc1 + [H], 114.6
acetamido: CSc1ccc2cc(NC(C)=O)oc2c1, CSc1[c]c2oc(NC(C)=O)cc2cc1 + [H], 114.1
isopropyl: CSc1ccc2cc(C(C)C)oc2c1, CSc1[c]c2oc(C(C)C)cc2cc1 + [H], 114.0
methylsulfonyl: CSc1ccc2cc(S(C)(=O)=O)oc2c1, CSc1[c]c2oc(S(C)(=O)=O)cc2cc1 + [H], 115.1
cyclopropyl: CSc1ccc2cc(C3CC3)oc2c1, CSc1[c]c2oc(C3CC3)cc2cc1 + [H], 114.7
benzyl: CSc1ccc2cc(Cc3ccccc3)oc2c1, CSc1[c]c2oc(Cc3ccccc3)cc2cc1 + [H], 114.5
acetyl: CSc1ccc2cc(C(C)=O)oc2c1, CSc1[c]c2oc(C(C)=O)cc2cc1 + [H], 114.8
methyl: CSc1ccc2cc(C)oc2c1, CSc1[c]c2oc(C)cc2cc1 + [H], 113.9
ethynyl: C#Cc1cc2ccc(SC)cc2o1, C#Cc1cc2ccc(SC)[c]c2o1 + [H], 114.8
trifluoromethyl: CSc1ccc2cc(C(F)(F)F)oc2c1, CSc1[c]c2oc(C(F)(F)F)cc2cc1 + [H], 115.1
methylthio: CSc1ccc2cc(SC)oc2c1, CSc1[c]c2oc(SC)cc2cc1 + [H], 114.7
hydroxy: CSc1ccc2cc(O)oc2c1, CSc1[c]c2oc(O)cc2cc1 + [H], 114.3
fluoro: CSc1ccc2cc(F)oc2c1, CSc1[c]c2oc(F)cc2cc1 + [H], 114.2
dimethylamino: CSc1ccc2cc(N(C)C)oc2c1, CSc1[c]c2oc(N(C)C)cc2cc1 + [H], 114.2